# Torsional profiles, computed (isolated molecules, the rest relaxed at each angle, atoms numbered as in the SMILES, hydrogens last, from a machine-learned potential, ±0.004 eV)

## C[C@@](N)(C#N)CC#N

C1-C2-C6-C7 angle (degrees): energy (eV)
- 0: 0.197
- 30: 0.099
- 60: 0.026
- 90: 0.140
- 120: 0.223
- 150: 0.080
- 180: 0.000
- 210: 0.135
- 240: 0.253
- 270: 0.131
- 300: 0.022
- 330: 0.103

## CC#C[C@@H]1NC(=O)[C@@H]1O

C6-C8-O9-H16 angle (degrees): energy (eV)
- 0: 0.059
- 30: 0.074
- 60: 0.082
- 90: 0.104
- 120: 0.131
- 150: 0.130
- 180: 0.118
- 210: 0.118
- 240: 0.097
- 270: 0.036
- 300: 0.000
- 330: 0.024

## CC(=O)O[C@@H]1CS1

C1-C2-O4-C5 angle (degrees): energy (eV)
- 0: 0.302
- 30: 0.353
- 60: 0.476
- 90: 0.526
- 120: 0.362
- 150: 0.113
- 180: 0.000
- 210: 0.103
- 240: 0.362
- 270: 0.509
- 300: 0.467
- 330: 0.345

## C[C@@](N)(O)Cl

C1-C2-N3-H9 angle (degrees): energy (eV)
- 0: 0.059
- 30: 0.019
- 60: 0.005
- 90: 0.090
- 120: 0.167
- 150: 0.128
- 180: 0.053
- 210: 0.070
- 240: 0.118
- 270: 0.060
- 300: 0.003
- 330: 0.031

## CC(C)(C)c1cnc[nH]1

C1-C2-C5-C6 angle (degrees): energy (eV)
- 0: 0.000
- 30: 0.025
- 60: 0.051
- 90: 0.024
- 120: 0.000
- 150: 0.025
- 180: 0.051
- 210: 0.025
- 240: 0.000
- 270: 0.024
- 300: 0.051
- 330: 0.025